Bonds broken and formed, computed (isolated molecules, 298.15 K, bond dissociation enthalpies in kJ/mol, from a machine-learned potential, ±2 kJ/mol)

C=CC1C(=O)NC1Cl + OO -> C=CO + O=C1NC(Cl)C1O; broken C-C in C=CC1C(=O)NC1Cl 425, O-O in OO 210; formed C-O in C=CO 459, C-O in O=C1NC(Cl)C1O 397; ΔH 635 - 856 = -221 kJ/mol

O=C1CC(Br)N1 + [H][H] -> Br + O=C1CCN1; broken Br-C in O=C1CC(Br)N1 291, H-H in [H][H] 435; formed Br-H in Br 365, C-H in O=C1CCN1 410; ΔH 726 - 775 = -49 kJ/mol

COC(CO)OP(=O)(O)O + ClCl -> Cl + COC(OP(=O)(O)O)C(O)Cl; broken H-C in COC(CO)OP(=O)(O)O 395, Cl-Cl in ClCl 242; formed H-Cl in Cl 431, C-Cl in COC(OP(=O)(O)O)C(O)Cl 329; ΔH 637 - 760 = -123 kJ/mol